**Conformers, computed (gas phase, atoms numbered as in the SMILES, hydrogens last, ±0.4 kJ/mol)**

CC(=O)NCC(C)(C)Sc1conn1:

conformer: shape | ΔE (kJ/mol)
- 1: C1-C2-N4-C5 178°; C2-N4-C5-C6 -110°; N4-C5-C6-C7 -177°; C5-C6-S9-C10 71°; C6-S9-C10-C11 -93° | 0.0
- 2: C1-C2-N4-C5 -180°; C2-N4-C5-C6 -98°; N4-C5-C6-C7 62°; C5-C6-S9-C10 -50°; C6-S9-C10-C11 -103° | 0.7
- 3: C1-C2-N4-C5 -176°; C2-N4-C5-C6 -101°; N4-C5-C6-C7 63°; C5-C6-S9-C10 -50°; C6-S9-C10-C11 -102° | 0.8
- 4: C1-C2-N4-C5 -179°; C2-N4-C5-C6 98°; N4-C5-C6-C7 -57°; C5-C6-S9-C10 -82°; C6-S9-C10-C11 -100°; hydrogen bond N4-H···N14 2.25 Å | 1.8
- 5: C1-C2-N4-C5 175°; C2-N4-C5-C6 -96°; N4-C5-C6-C7 59°; C5-C6-S9-C10 82°; C6-S9-C10-C11 99°; hydrogen bond N4-H···N14 2.27 Å | 2.2

CC(=O)NCC(C)(C)c1cccc2[nH]nnc12:

- 1: C1-C2-N4-C5 -179°; C2-N4-C5-C6 100°; N4-C5-C6-C7 -66°; C5-C6-C9-C10 -123° | 0.0
- 2: C1-C2-N4-C5 173°; C2-N4-C5-C6 -98°; N4-C5-C6-C7 30°; C5-C6-C9-C10 -123°; hydrogen bond N4-H···N16 2.06 Å | 0.5
- 3: C1-C2-N4-C5 -175°; C2-N4-C5-C6 -100°; N4-C5-C6-C7 57°; C5-C6-C9-C10 178°; hydrogen bond N4-H···N16 2.14 Å | 1.5
- 4: C1-C2-N4-C5 -176°; C2-N4-C5-C6 -100°; N4-C5-C6-C7 60°; C5-C6-C9-C10 175°; hydrogen bond N4-H···N16 2.17 Å | 1.7
- 5: C1-C2-N4-C5 177°; C2-N4-C5-C6 101°; N4-C5-C6-C7 59°; C5-C6-C9-C10 118° | 3.5

CC(=O)NCC(C)(C)c1nncnc1Cl:

- 1: C1-C2-N4-C5 177°; C2-N4-C5-C6 103°; N4-C5-C6-C7 -55°; C5-C6-C9-N10 -2° | 0.0
- 2: C1-C2-N4-C5 180°; C2-N4-C5-C6 -101°; N4-C5-C6-C7 175°; C5-C6-C9-N10 1° | 0.1
- 3: C1-C2-N4-C5 176°; C2-N4-C5-C6 -89°; N4-C5-C6-C7 -58°; C5-C6-C9-N10 -112° | 4.2
- 4: C1-C2-N4-C5 -177°; C2-N4-C5-C6 -103°; N4-C5-C6-C7 70°; C5-C6-C9-N10 124° | 12.8
- 5: C1-C2-N4-C5 -174°; C2-N4-C5-C6 -103°; N4-C5-C6-C7 61°; C5-C6-C9-N10 1° | 15.0